# Enthalpies of homolysis, computed (gas phase, 298.15 K, ±0.4 kcal/mol)

## CS(=O)C=CCS

bond	radicals formed	enthalpy of homolysis (kcal/mol)
C-S	[CH3] + O=[S]C=CCS	50.9
C-S	[CH2]C=CS(C)=O + [SH]	59.6
C-S	C[S]=O + [CH]=CCS	64.7
C-H	CS(=O)C=C[CH]S + [H]	80.9
S-H	CS(=O)C=CC[S] + [H]	87.7
C-C	[CH]=CS(C)=O + [CH2]S	94.4
C-H	[CH2]S(=O)C=CCS + [H]	102.2
C-H	CS(=O)C=[C]CS + [H]	106.6
C-H	CS(=O)[C]=CCS + [H]	108.1

## C[Si](C)(C)C=CCS

bond	radicals formed	enthalpy of homolysis (kcal/mol)
C-S	[CH2]C=C[Si](C)(C)C + [SH]	59.4
C-H	C[Si](C)(C)C=C[CH]S + [H]	80.7
S-H	C[Si](C)(C)C=CC[S] + [H]	86.7
C-C	[CH]=C[Si](C)(C)C + [CH2]S	91.2
C-Si	[CH3] + C[Si](C)C=CCS	92.5
C-H	[CH2][Si](C)(C)C=CCS + [H]	101.6
C-Si	C[Si](C)C + [CH]=CCS	101.8
C-H	C[Si](C)(C)[C]=CCS + [H]	102.3
C-H	C[Si](C)(C)C=[C]CS + [H]	104.5

## FC(F)(F)C=CCS

bond	radicals formed	enthalpy of homolysis (kcal/mol)
C-S	[CH2]C=CC(F)(F)F + [SH]	60.5
C-H	FC(F)(F)C=C[CH]S + [H]	81.9
S-H	FC(F)(F)C=CC[S] + [H]	87.9
C-C	[CH]=CC(F)(F)F + [CH2]S	96.8
C-H	FC(F)(F)C=[C]CS + [H]	109.1
C-C	F[C](F)F + [CH]=CCS	109.7
C-H	FC(F)(F)[C]=CCS + [H]	114.0
C-F	[F] + F[C](F)C=CCS	116.0

## NC(=O)C=CCS

bond	radicals formed	enthalpy of homolysis (kcal/mol)
C-S	[CH2]C=CC(N)=O + [SH]	58.2
C-H	NC(=O)C=C[CH]S + [H]	79.7
S-H	NC(=O)C=CC[S] + [H]	87.5
C-C	[CH]=CC(N)=O + [CH2]S	95.1
C-N	[NH2] + O=[C]C=CCS	97.9
C-C	N[C]=O + [CH]=CCS	99.6
C-H	NC(=O)C=[C]CS + [H]	107.9
C-H	NC(=O)[C]=CCS + [H]	109.7
N-H	[NH]C(=O)C=CCS + [H]	111.2